Conformers of O=C(C[C@@]1(CC(F)F)C[C@@H]1F)Nc1nccs1 (computed, gas phase, atoms numbered as in the SMILES, hydrogens last, from a machine-learned potential, ±0.4 kJ/mol):

conformer: shape | relative energy (kJ/mol)
- 1: O1-C2-C3-C4 -82°; C2-C3-C4-C5 -65°; C3-C4-C5-C6 -67°; C4-C5-C6-F7 69°; O1-C2-N12-C13 2° | 0.0
- 2: O1-C2-C3-C4 80°; C2-C3-C4-C5 62°; C3-C4-C5-C6 69°; C4-C5-C6-F7 174°; O1-C2-N12-C13 -2° | 1.8
- 3: O1-C2-C3-C4 26°; C2-C3-C4-C5 78°; C3-C4-C5-C6 -59°; C4-C5-C6-F7 73°; O1-C2-N12-C13 -1° | 4.8
- 4: O1-C2-C3-C4 -79°; C2-C3-C4-C5 53°; C3-C4-C5-C6 55°; C4-C5-C6-F7 54°; O1-C2-N12-C13 1° | 7.6
- 5: O1-C2-C3-C4 -97°; C2-C3-C4-C5 -127°; C3-C4-C5-C6 74°; C4-C5-C6-F7 59°; O1-C2-N12-C13 3° | 9.7